# Tautomeric equilibria (computed, gas phase, 298.15 K, ±1.5 kJ/mol)

tautomer A: tautomer B; ΔH (A to B) (kJ/mol); ΔG (A to B) (kJ/mol)
- CC(C)=C1N=C(S)CS1: CC(C)c1nc(S)cs1; -45; -43
- CC(C)C1=NC(=S)CS1: CC(C)c1nc(S)cs1; -33; -35
- CC(C)=C1NC(=S)CS1: CC(C)c1nc(S)cs1; -28; -26
- CC(C)=C1NC(S)=CS1: CC(C)c1nc(S)cs1; -86; -83
- O=CN=c1cn[nH]s1: O=CNc1cnns1; -26; -29
- OC=Nc1cnns1: O=CNc1cnns1; -45; -44
- NC(O)=CBC1CCC1: NC(=O)CBC1CCC1; -32; -34
- N=C(O)CBC1CCC1: NC(=O)CBC1CCC1; -50; -52
- N=CC=CCC=O: NC=CC=CC=O; -26; -24
- N=CC=CC=CO: NC=CC=CC=O; -40; -40
- N=CCC=CC=O: NC=CC=CC=O; -28; -25
- N=c1[nH]ncs1: Nc1nncs1; -23; -22
- COCC(O)C=N: COCC(=O)CN; -22; -28
- COCC(O)=CN: COCC(=O)CN; -20; -25
- COC=C(O)CN: COCC(=O)CN; -31; -34